Calculated conformers (isolated molecules, atoms numbered as in the SMILES, hydrogens last, ±0.1 kcal/mol)

NN[C@H](N)c1cocc1C(=O)N[C@H]1C[C@H]2CNCC[C@H]2CNCN1:

conformer	shape	energy above the lowest (kcal/mol)
1	H25-N1-N2-C3 -39°; N1-N2-C3-N4 -64°; N2-C3-N4-H29 168°; N2-C3-C5-C6 -120°; C8-C9-C10-O11 -130°; C14 on C15 axial; C21 on C20 equatorial; hydrogen bond N4-H···O11 2.06 Å	0.00
2	H25-N1-N2-C3 -87°; N1-N2-C3-N4 -65°; N2-C3-N4-H29 -65°; N2-C3-C5-C6 -121°; C8-C9-C10-O11 -10°; C14 on C15 equatorial; C21 on C20 axial	2.16
3	H25-N1-N2-C3 -88°; N1-N2-C3-N4 -63°; N2-C3-N4-H29 -66°; N2-C3-C5-C6 -121°; C8-C9-C10-O11 -14°	3.90
4	H25-N1-N2-C3 156°; N1-N2-C3-N4 -63°; N2-C3-N4-H29 48°; N2-C3-C5-C6 14°; C8-C9-C10-O11 -20°; hydrogen bond N12-H···N4 2.03 Å; hydrogen bond N24-H···O11 2.20 Å	4.56
5	H25-N1-N2-C3 -79°; N1-N2-C3-N4 53°; N2-C3-N4-H29 162°; N2-C3-C5-C6 22°; C8-C9-C10-O11 156°; hydrogen bond N4-H···O11 2.21 Å	7.74

NN[C@H](N)c1cocc1C(=O)N[C@H]1C[C@@H]2CNCC[C@H]2CNCN1:

conformer	shape	energy above the lowest (kcal/mol)
1	H25-N1-N2-C3 90°; N1-N2-C3-N4 66°; N2-C3-N4-H29 62°; N2-C3-C5-C6 120°; C8-C9-C10-O11 -150°; C14 on C15 equatorial; C21 on C20 equatorial; hydrogen bond N2-H···O11 2.03 Å	0.00
2	H25-N1-N2-C3 30°; N1-N2-C3-N4 -52°; N2-C3-N4-H29 -77°; N2-C3-C5-C6 119°; C8-C9-C10-O11 19°; hydrogen bond N1-H···N4 2.29 Å	0.98
3	H25-N1-N2-C3 83°; N1-N2-C3-N4 -160°; N2-C3-N4-H29 -75°; N2-C3-C5-C6 7°; C8-C9-C10-O11 -176°; C14 on C15 equatorial; C21 on C20 equatorial; hydrogen bond N4-H···O11 2.27 Å	1.94
4	H25-N1-N2-C3 -85°; N1-N2-C3-N4 -175°; N2-C3-N4-H29 59°; N2-C3-C5-C6 -115°; C8-C9-C10-O11 12°; hydrogen bond N12-H···N4 1.96 Å	3.21
5	H25-N1-N2-C3 -85°; N1-N2-C3-N4 -171°; N2-C3-N4-H29 74°; N2-C3-C5-C6 -120°; C8-C9-C10-O11 14°; C14 on C15 equatorial; C21 on C20 equatorial; hydrogen bond N12-H···N4 2.06 Å	5.58

NN[C@H](N[C@H]1C[C@@H](C(N)=O)c2nn[nH]c2O1)n1ccnc1:

conformer	shape	energy above the lowest (kcal/mol)
1	H22-N1-N2-C3 155°; N1-N2-C3-N4 -178°; N2-C3-N4-C5 177°; C3-N4-C5-C6 -179°; C6-C7-C8-N9 155°; hydrogen bond N9-H···N12 2.07 Å	0.00
2	H22-N1-N2-C3 -81°; N1-N2-C3-N4 -172°; N2-C3-N4-C5 173°; C3-N4-C5-C6 -58°; C6-C7-C8-N9 154°; hydrogen bond N9-H···N12 2.05 Å	2.47
3	H22-N1-N2-C3 143°; N1-N2-C3-N4 44°; N2-C3-N4-C5 77°; C3-N4-C5-C6 176°; C6-C7-C8-N9 161°; hydrogen bond N9-H···N12 2.09 Å	3.04
4	H22-N1-N2-C3 47°; N1-N2-C3-N4 -68°; N2-C3-N4-C5 -69°; C3-N4-C5-C6 165°; C6-C7-C8-N9 157°; hydrogen bond N1-H···N4 2.29 Å; hydrogen bond N9-H···N12 2.09 Å	4.66